Computed positions (Å) and forces (eV/Å, ±0.009), distorted molecules. Atoms in the order of the SMILES, hydrogens last

## Nc1ccc([C@@H]2COC(=O)[C@H]2[C@H]2CO2)cc1

Energy above the relaxed shape: 1.053 eV

N1: at (-0.629, 4.512, 1.256); force (0.009, 0.021, -0.021)
C2: at (-0.592, 3.227, 0.715); force (0.000, -0.018, 0.004)
C3: at (-1.348, 2.196, 1.280); force (0.010, 0.014, -0.007)
C4: at (-1.260, 0.904, 0.783); force (0.016, 0.013, -0.015)
C5: at (-0.422, 0.595, -0.290); force (-0.003, 0.034, 0.008)
C6: at (-0.298, -0.804, -0.821); force (-0.003, -0.015, -0.019)
C7: at (-1.608, -1.467, -1.233); force (-0.022, -0.006, 0.001)
O8: at (-1.359, -2.882, -1.177); force (0.035, 0.015, 0.012)
C9: at (-0.307, -3.146, -0.366); force (-0.003, -0.020, 0.005)
O10: at (0.033, -4.266, -0.114); force (-0.176, -0.026, -0.038)
C11: at (0.269, -1.839, 0.158); force (-0.007, -0.007, -0.025)
C12: at (1.766, -1.758, 0.256); force (-0.123, -0.197, 0.070)
C13: at (2.674, -2.903, 0.217); force (-1.647, -3.788, -0.583)
O14: at (2.477, -2.074, -0.941); force (0.096, -0.241, 0.132)
C15: at (0.328, 1.629, -0.846); force (-0.024, -0.020, 0.017)
C16: at (0.250, 2.926, -0.355); force (-0.014, 0.008, 0.018)
H17: at (-1.481, 4.737, 1.741); force (0.001, -0.005, -0.004)
H18: at (-0.366, 5.241, 0.615); force (-0.008, -0.014, 0.016)
H19: at (-2.002, 2.410, 2.115); force (0.001, -0.004, 0.001)
H20: at (-1.858, 0.130, 1.248); force (-0.006, -0.017, 0.007)
H21: at (0.364, -0.796, -1.689); force (0.006, 0.000, -0.002)
H22: at (-1.916, -1.225, -2.245); force (0.007, 0.000, 0.008)
H23: at (-2.419, -1.232, -0.542); force (0.009, 0.000, -0.007)
H24: at (-0.161, -1.687, 1.153); force (0.001, 0.002, 0.021)
H25: at (2.115, -0.853, 0.742); force (0.003, 0.021, 0.024)
H26: at (3.649, -2.802, 0.676); force (-0.023, -0.201, -0.034)
H27: at (2.141, -4.196, 0.112); force (1.851, 4.447, 0.425)
H28: at (0.989, 1.416, -1.676); force (0.011, -0.001, -0.011)
H29: at (0.849, 3.709, -0.801); force (0.003, 0.006, -0.003)

## C#CC/C=C\O[C@@H](C=C)CC(C)=O

Energy above the relaxed shape: 1.734 eV

C1: at (1.682, 4.414, 1.046); force (-1.007, 6.785, 1.441)
C2: at (1.774, 3.284, 0.770); force (0.248, -2.585, -0.112)
C3: at (1.956, 1.896, 0.566); force (0.935, -2.027, -2.537)
C4: at (1.468, 1.010, 1.644); force (-3.714, -3.218, -1.079)
C5: at (0.470, -0.001, 1.477); force (4.935, 5.229, -2.329)
O6: at (0.071, -0.246, 0.173); force (-0.341, -0.115, 1.839)
C7: at (-1.118, -0.983, 0.210); force (-1.901, -1.299, 1.504)
C8: at (-2.384, -0.142, 0.462); force (3.356, 3.119, 0.167)
C9: at (-2.273, 1.223, 0.582); force (-3.793, -3.593, 0.022)
C10: at (-1.206, -1.708, -1.081); force (-2.390, 1.122, -1.855)
C11: at (-0.087, -2.663, -1.183); force (0.828, 1.567, -4.099)
C12: at (0.938, -2.504, -2.313); force (-2.035, 2.528, -1.161)
O13: at (0.007, -3.549, -0.441); force (0.336, -3.637, 3.509)
H14: at (1.498, 5.515, 1.284); force (0.503, -2.468, -0.557)
H15: at (3.072, 1.722, 0.386); force (-1.352, 0.062, 0.093)
H16: at (1.408, 1.618, -0.397); force (0.884, 0.181, 1.112)
H17: at (1.817, 1.128, 2.612); force (0.625, 0.361, 1.688)
H18: at (0.114, -0.507, 2.297); force (-1.021, -1.459, 1.289)
H19: at (-1.052, -1.789, 1.044); force (-0.052, 1.172, -1.173)
H20: at (-3.303, -0.575, 0.659); force (-1.502, -1.170, 0.138)
H21: at (-3.192, 1.776, 0.756); force (0.270, 0.068, 0.075)
H22: at (-1.418, 1.726, 0.436); force (2.964, 1.632, -0.413)
H23: at (-2.225, -2.266, -1.094); force (1.784, 0.797, -0.236)
H24: at (-1.185, -0.912, -1.915); force (-0.176, -1.322, 1.089)
H25: at (1.668, -3.285, -2.327); force (0.334, -0.285, 0.024)
H26: at (1.345, -1.479, -2.105); force (0.244, -0.909, -0.347)
H27: at (0.389, -2.360, -3.344); force (1.039, -0.536, 1.911)

## CC(C)CC(=O)C[N+](=O)[O-]

Energy above the relaxed shape: 5.653 eV

C1: at (-0.131, 1.522, 1.412); force (0.678, 2.898, 5.225)
C2: at (-0.772, 0.289, 1.013); force (-1.105, -3.502, 2.482)
C3: at (-2.353, 0.468, 0.828); force (5.424, 8.185, 2.416)
C4: at (-0.162, -0.241, -0.255); force (-3.398, -2.422, 0.362)
C5: at (1.136, -0.778, -0.050); force (7.687, -3.884, 4.037)
O6: at (1.813, -0.943, 1.105); force (-4.011, 1.214, -5.543)
C7: at (2.050, -1.369, -1.296); force (-5.397, 18.079, 1.956)
N8: at (1.105, -0.925, -2.567); force (4.798, -0.398, 2.698)
O9: at (1.177, 0.063, -3.177); force (1.391, 5.998, -0.650)
O10: at (0.515, -1.799, -2.991); force (-4.890, -7.462, -1.582)
H11: at (-0.369, 2.355, 0.724); force (0.868, -0.125, 0.404)
H12: at (0.958, 1.388, 1.896); force (-2.054, 0.452, -2.158)
H13: at (-0.642, 1.826, 2.534); force (0.887, -0.430, -3.071)
H14: at (-0.419, -0.378, 1.959); force (-1.445, 0.566, -2.390)
H15: at (-2.274, 1.423, 0.070); force (-1.022, -2.295, 1.452)
H16: at (-2.725, 0.929, 1.817); force (0.206, -0.999, -1.643)
H17: at (-2.865, -0.271, 0.473); force (-2.913, -4.392, -2.033)
H18: at (-0.275, 0.525, -0.957); force (0.492, 1.153, -1.521)
H19: at (-0.831, -1.129, -0.737); force (1.508, 1.689, 1.109)
H20: at (2.855, -0.560, -1.345); force (-0.697, -1.611, 0.062)
H21: at (2.272, -2.206, -1.444); force (2.992, -12.714, -1.614)